## Conformers, calculated (gas phase, atoms numbered as in the SMILES, hydrogens last, from a machine-learned potential, ±0.4 kJ/mol)

### N#CC/C=N\C(=O)CCC#N

conformer  shape                                                                     ΔE (kJ/mol)
1          C2-C3-C4-N5 -162°; C4-N5-C6-O7 -67°; N5-C6-C8-C9 -153°; C6-C8-C9-C10 64°  0.0
2          C2-C3-C4-N5 147°; C4-N5-C6-O7 -63°; N5-C6-C8-C9 -28°; C6-C8-C9-C10 -58°   1.3
3          C2-C3-C4-N5 143°; C4-N5-C6-O7 61°; N5-C6-C8-C9 -176°; C6-C8-C9-C10 -178°  5.6

### N#CC/C=N\C(=O)COC(F)(F)F

conformer  shape                                                                                        ΔE (kJ/mol)
1          C2-C3-C4-N5 139°; C4-N5-C6-O7 61°; N5-C6-C8-O9 30°; C6-C8-O9-C10 86°; C8-O9-C10-F11 64°      0.0
2          C2-C3-C4-N5 144°; C4-N5-C6-O7 58°; N5-C6-C8-O9 172°; C6-C8-O9-C10 -90°; C8-O9-C10-F11 -69°   2.2
3          C2-C3-C4-N5 150°; C4-N5-C6-O7 57°; N5-C6-C8-O9 173°; C6-C8-O9-C10 -91°; C8-O9-C10-F11 172°   2.2
4          C2-C3-C4-N5 151°; C4-N5-C6-O7 84°; N5-C6-C8-O9 48°; C6-C8-O9-C10 -170°; C8-O9-C10-F11 -179°  2.9

### N#CC/C=N/C(=O)Cc1ccc(Cl)cc1

conformer  shape                                                                     ΔE (kJ/mol)
1          C2-C3-C4-N5 -115°; C4-N5-C6-O7 87°; N5-C6-C8-C9 73°; C6-C8-C9-C10 -98°    0.0
2          C2-C3-C4-N5 5°; C4-N5-C6-O7 -54°; N5-C6-C8-C9 -56°; C6-C8-C9-C10 89°      3.1
3          C2-C3-C4-N5 136°; C4-N5-C6-O7 61°; N5-C6-C8-C9 62°; C6-C8-C9-C10 77°      4.4
4          C2-C3-C4-N5 127°; C4-N5-C6-O7 -49°; N5-C6-C8-C9 83°; C6-C8-C9-C10 74°     6.6
5          C2-C3-C4-N5 128°; C4-N5-C6-O7 -52°; N5-C6-C8-C9 -170°; C6-C8-C9-C10 -67°  7.0

### N#CC/C=N\C(=O)Cc1ccco1

conformer  shape                                                                    ΔE (kJ/mol)
1          C2-C3-C4-N5 129°; C4-N5-C6-O7 70°; N5-C6-C8-C9 43°; C6-C8-C9-C10 -125°   0.0
2          C2-C3-C4-N5 140°; C4-N5-C6-O7 79°; N5-C6-C8-C9 84°; C6-C8-C9-C10 95°     1.4
3          C2-C3-C4-N5 148°; C4-N5-C6-O7 -83°; N5-C6-C8-C9 -69°; C6-C8-C9-C10 104°  3.0

### N#CCCC(=O)/N=C/C(F)F

conformer  shape                                                                      ΔE (kJ/mol)
1          C2-C3-C4-C5 180°; C3-C4-C5-O6 -2°; C4-C5-N7-C8 -129°; N7-C8-C9-F10 -117°   0.0
2          C2-C3-C4-C5 -69°; C3-C4-C5-O6 -18°; C4-C5-N7-C8 -128°; N7-C8-C9-F10 -117°  0.6
3          C2-C3-C4-C5 -56°; C3-C4-C5-O6 143°; C4-C5-N7-C8 120°; N7-C8-C9-F10 112°    3.8
4          C2-C3-C4-C5 -180°; C3-C4-C5-O6 1°; C4-C5-N7-C8 -180°; N7-C8-C9-F10 121°    5.3
5          C2-C3-C4-C5 179°; C3-C4-C5-O6 100°; C4-C5-N7-C8 -132°; N7-C8-C9-F10 126°   7.2

### N#CCCC(=O)/N=C/c1ccc(C#N)cc1

conformer  shape                                                                    ΔE (kJ/mol)
1          C2-C3-C4-C5 179°; C3-C4-C5-O6 5°; C4-C5-N7-C8 141°; N7-C8-C9-C10 180°    0.0
2          C2-C3-C4-C5 68°; C3-C4-C5-O6 18°; C4-C5-N7-C8 137°; N7-C8-C9-C10 -1°     0.4
3          C2-C3-C4-C5 -60°; C3-C4-C5-O6 -53°; C4-C5-N7-C8 -119°; N7-C8-C9-C10 4°   1.9
4          C2-C3-C4-C5 -179°; C3-C4-C5-O6 1°; C4-C5-N7-C8 179°; N7-C8-C9-C10 -179°  2.9
5          C2-C3-C4-C5 -70°; C3-C4-C5-O6 -6°; C4-C5-N7-C8 147°; N7-C8-C9-C10 2°     4.1